Reaction enthalpies from bond strengths (calculated, gas phase, 298.15 K, bond dissociation enthalpies in kcal/mol, machine-learned potential, ±0.6 kcal/mol):

O=C(O)CNc1ccc(Cl)cc1 + chloromethane, CCl → methane, C + O=C(O)CNc1ccc(Cl)cc1Cl: ΔH -5.4 kcal/mol
  broken: H-C in O=C(O)CNc1ccc(Cl)cc1 113.0, C-Cl in chloromethane, CCl 83.6
  formed: H-C in methane, C 104.7, C-Cl in O=C(O)CNc1ccc(Cl)cc1Cl 97.3

O=C(O)CNc1ccc([N+](=O)[O-])cc1 + water, O → O=C(O)CO + Nc1ccc([N+](=O)[O-])cc1: ΔH 6.4 kcal/mol
  broken: C-N in O=C(O)CNc1ccc([N+](=O)[O-])cc1 72.1, O-H in water, O 118.6
  formed: C-O in O=C(O)CO 90.6, N-H in Nc1ccc([N+](=O)[O-])cc1 93.7